# Calculated deprotonation enthalpies (isolated molecules, 298.15 K, machine-learned potential, ±1.9 kJ/mol)

## Nc1cnn(C=NO)n1

ion formed,atom,deprotonation enthalpy (kJ/mol)
[NH-]c1cnn(C=NO)n1,N,1453.3
Nc1cnn(C=N[O-])n1,O,1482.5

## Nc1cnncn1

ion formed,atom,deprotonation enthalpy (kJ/mol)
[NH-]c1cnncn1,N,1436.1

## Nc1cnnn1CCO

ion formed,atom,deprotonation enthalpy (kJ/mol)
[NH-]c1cnnn1CCO,N,1440.1
Nc1cnnn1CC[O-],O,1457.1

## Nc1cnnnc1

ion formed,atom,deprotonation enthalpy (kJ/mol)
[NH-]c1cnnnc1,N,1434.1

## Nc1cnnnc1C=O

ion formed,atom,deprotonation enthalpy (kJ/mol)
[NH-]c1cnnnc1C=O,N,1397.1

## Nc1cnns1

ion formed,atom,deprotonation enthalpy (kJ/mol)
[NH-]c1cnns1,N,1443.6

## Nc1cnoc1[N+](=O)[O-]

ion formed,atom,deprotonation enthalpy (kJ/mol)
[NH-]c1cnoc1[N+](=O)[O-],N,1404.2

## Nc1cnon1

ion formed,atom,deprotonation enthalpy (kJ/mol)
[NH-]c1cnon1,N,1481.9